**Isomers, computed (gas phase, 298.15 K)**

C13H14O3S (±0.7 kcal/mol)

| isomer | ΔH relative to the lowest isomer listed (kcal/mol) |
| --- | --- |
| CO[C@@](O)(Cc1cccs1)Oc1ccccc1 | 0.0 |
| C=C[C@@H](S/C=C\C(=O)O)c1ccc(OC)cc1 | 12.5 |
| C=C[C@@H](Oc1ccccc1)S/C=C\OC(C)=O | 21.9 |
| CS(=O)(=O)[C@H]1C=C[C@@H](Oc2ccccc2)C=C1 | 22.7 |

C14H16O2 (±0.3 kcal/mol)

| isomer | ΔH relative to the lowest isomer listed (kcal/mol) |
| --- | --- |
| O=C(O)C/C=C/[C@@H]1C[C@@H]1Cc1ccccc1 | 0.0 |
| O=C(O)C/C=C\[C@@H]1C[C@H]1Cc1ccccc1 | 0.2 |
| O=C(O)C/C=C/[C@@H]1C[C@H]1Cc1ccccc1 | 0.4 |
| O=C(O)C/C=C\[C@@H]1C[C@@H]1Cc1ccccc1 | 0.9 |

C18H39N2PSi (±0.3 kcal/mol)

| isomer | ΔH relative to the lowest isomer listed (kcal/mol) |
| --- | --- |
| CP(C)[C@@H]1CCCN[C@@]1(CCCC1CCNCC1)[Si](C)(C)C | 0.0 |
| CP(C)[C@@H]1CCCN[C@]1(CCCC1CCNCC1)[Si](C)(C)C | 7.4 |